Bond dissociation enthalpy by substituent, computed (isolated molecules, 298.15 K, ±2 kJ/mol):

| substituent | molecule | product | bond dissociation enthalpy (kJ/mol) |
| --- | --- | --- | --- |
| 2-furyl | COC(CCN)(OC)c1ccco1 | [CH2]OC(CCN)(OC)c1ccco1 + [H] | 400.3 |
| oxiranyl | COC(CCN)(OC)C1CO1 | [CH2]OC(CCN)(OC)C1CO1 + [H] | 406.3 |
| amino | COC(N)(CCN)OC | [CH2]OC(N)(CCN)OC + [H] | 405.2 |
| propynyl | CC#CC(CCN)(OC)OC | [CH2]OC(C#CC)(CCN)OC + [H] | 403.5 |
| bromo | COC(Br)(CCN)OC | [CH2]OC(Br)(CCN)OC + [H] | 415.0 |
| H | COC(CCN)OC | [CH2]OC(CCN)OC + [H] | 402.7 |